Calculated conformers (isolated molecules, atoms numbered as in the SMILES, hydrogens last, ±0.004 eV)

**O=C(CCl)N[C@@H]1C[C@@H](O)[C@H](C(F)(F)F)N[C@H]1O**

conformer,shape,energy above the lowest (eV)
1,O1-C2-C3-Cl4 -179°; O1-C2-N5-C6 -2°; C2-N5-C6-C7 -167°; C7-C8-O9-H25 76°; C8-C10-C11-F12 -175°; hydrogen bond O9-H···O17 2.01 Å,0.000
2,O1-C2-C3-Cl4 179°; O1-C2-N5-C6 -4°; C2-N5-C6-C7 -171°; C7-C8-O9-H25 -178°; C8-C10-C11-F12 58°; hydrogen bond O17-H···O1 1.92 Å,0.024
3,O1-C2-C3-Cl4 -177°; O1-C2-N5-C6 -6°; C2-N5-C6-C7 -106°; C7-C8-O9-H25 77°; C8-C10-C11-F12 -179°; N5 on C6 equatorial; O9 on C8 axial; C11 on C10 axial; O17 on C16 equatorial,0.143
4,O1-C2-C3-Cl4 179°; O1-C2-N5-C6 -6°; C2-N5-C6-C7 62°; C7-C8-O9-H25 -60°; C8-C10-C11-F12 55°; N5 on C6 equatorial; O9 on C8 axial; C11 on C10 axial; O17 on C16 equatorial,0.152
5,O1-C2-C3-Cl4 -178°; O1-C2-N5-C6 -3°; C2-N5-C6-C7 -160°; C7-C8-O9-H25 179°; C8-C10-C11-F12 -66°; N5 on C6 axial; O9 on C8 equatorial; C11 on C10 equatorial; O17 on C16 axial,0.161

**O=C(CCl)N[C@@H]1C[C@H](O)[C@@H](C(F)(F)F)N[C@@H]1O**

conformer,shape,energy above the lowest (eV)
1,O1-C2-C3-Cl4 -176°; O1-C2-N5-C6 -4°; C2-N5-C6-C7 -158°; C7-C8-O9-H25 179°; C8-C10-C11-F12 55°; N5 on C6 equatorial; O9 on C8 equatorial; C11 on C10 equatorial; O17 on C16 axial,0.000
2,O1-C2-C3-Cl4 -175°; O1-C2-N5-C6 4°; C2-N5-C6-C7 -158°; C7-C8-O9-H25 177°; C8-C10-C11-F12 55°; N5 on C6 equatorial; O9 on C8 equatorial; C11 on C10 equatorial; O17 on C16 axial,0.007
3,O1-C2-C3-Cl4 178°; O1-C2-N5-C6 -7°; C2-N5-C6-C7 -157°; C7-C8-O9-H25 -91°; C8-C10-C11-F12 57°; N5 on C6 axial; O9 on C8 axial; C11 on C10 axial; O17 on C16 equatorial; hydrogen bond N5-H···O9 2.23 Å; hydrogen bond O9-H···N15 2.29 Å; hydrogen bond O17-H···O1 1.85 Å,0.012
4,O1-C2-C3-Cl4 -179°; O1-C2-N5-C6 8°; C2-N5-C6-C7 57°; C7-C8-O9-H25 -64°; C8-C10-C11-F12 167°; N5 on C6 equatorial; O9 on C8 equatorial; C11 on C10 equatorial; O17 on C16 axial; hydrogen bond O17-H···O1 1.77 Å,0.038
5,O1-C2-C3-Cl4 178°; O1-C2-N5-C6 -2°; C2-N5-C6-C7 -96°; C7-C8-O9-H25 -55°; C8-C10-C11-F12 168°; N5 on C6 equatorial; O9 on C8 equatorial; C11 on C10 equatorial; O17 on C16 axial,0.051

**O=C(CCl)Nc1ccccc1O[C@@H]1SCC[C@@H]1NO**

conformer,shape,energy above the lowest (eV)
1,O1-C2-C3-Cl4 116°; O1-C2-N5-C6 0°; C2-N5-C6-C7 -14°; C10-C11-O12-C13 101°; C11-O12-C13-S14 -73°; hydrogen bond N5-H···O19 2.02 Å,0.000
2,O1-C2-C3-Cl4 -179°; O1-C2-N5-C6 2°; C2-N5-C6-C7 -5°; C10-C11-O12-C13 1°; C11-O12-C13-S14 -73°,0.036
3,O1-C2-C3-Cl4 -98°; O1-C2-N5-C6 3°; C2-N5-C6-C7 10°; C10-C11-O12-C13 72°; C11-O12-C13-S14 -149°,0.111
4,O1-C2-C3-Cl4 -179°; O1-C2-N5-C6 -2°; C2-N5-C6-C7 -9°; C10-C11-O12-C13 97°; C11-O12-C13-S14 -67°,0.123

**O=C(CCl)Nc1ccccc1O[C@@H]1SCC[C@H]1NO**

conformer,shape,energy above the lowest (eV)
1,O1-C2-C3-Cl4 177°; O1-C2-N5-C6 -1°; C2-N5-C6-C7 -1°; C10-C11-O12-C13 -44°; C11-O12-C13-S14 -66°,0.000
2,O1-C2-C3-Cl4 -180°; O1-C2-N5-C6 -5°; C2-N5-C6-C7 3°; C10-C11-O12-C13 -68°; C11-O12-C13-S14 -70°,0.011
3,O1-C2-C3-Cl4 -178°; O1-C2-N5-C6 0°; C2-N5-C6-C7 4°; C10-C11-O12-C13 13°; C11-O12-C13-S14 -78°,0.061
4,O1-C2-C3-Cl4 90°; O1-C2-N5-C6 166°; C2-N5-C6-C7 67°; C10-C11-O12-C13 93°; C11-O12-C13-S14 -110°; hydrogen bond O19-H···O1 1.90 Å,0.128